Calculated forces (±0.009 eV/Å), one bond to hydrogen stretched or pressed. Atoms in the order of the SMILES, hydrogens last

molecule	bond	relaxed length (Å)	length (Å)	force on H, away from its neighbour (eV/Å)	energy above the relaxed shape (eV)
C[C@@H](c1ccccc1)[C@@H]1CO1	C7–H19	1.081	0.950	6.698	0.383
C#CC[C@@](O)(Cc1ccc(N)cc1)OC	C1–H16	1.061	1.379	-5.516	1.172
C=C(C)/C=C\C=C\C1CCC1	C5–H18	1.086	1.302	-4.042	0.538
CC(=O)N[C@@H]1N[C@H]1C(C)=O	C1–H11	1.089	1.197	-2.675	0.162
FCCCCCc1ccccc1	C5–H20	1.093	1.312	-3.806	0.513
Nc1ccc(/C=C/C=C\C=C/Br)cc1	C8–H21	1.084	0.998	3.836	0.153